## Bond dissociation enthalpies, computed (isolated molecules, 298.15 K, some bonds left out, machine-learned potential, ±0.5 kcal/mol)

### C#Cc1ccc(C(C)C)nn1

bond: radicals formed, bond dissociation enthalpy (kcal/mol)
C-C: [C]#C + CC(C)c1cc[c]nn1, 134.2
C-H: [C]#Cc1ccc(C(C)C)nn1 + hydrogen atom ([H]), 133.7
C-H: C#Cc1[c]cc(C(C)C)nn1 + hydrogen atom ([H]), 111.7
C-H: C#Cc1c[c]c(C(C)C)nn1 + hydrogen atom ([H]), 110.7
C-H: C#Cc1ccc(C([CH2])C)nn1 + hydrogen atom ([H]), 101.8
C-C: C#Cc1cc[c]nn1 + isopropyl radical (C[CH]C), 100.2
C-H: C#Cc1ccc([C](C)C)nn1 + hydrogen atom ([H]), 85.7
C-C: C#Cc1ccc([CH]C)nn1 + methyl radical ([CH3]), 76.7

### O=[N+]([O-])C1CCC(Cc2ccccc2)C1

C-H: O=[N+]([O-])C1CCC(Cc2cc[c]cc2)C1 + hydrogen atom ([H]), 113.0
C-H: O=[N+]([O-])C1CCC(Cc2c[c]ccc2)C1 + hydrogen atom ([H]), 112.6
C-H: O=[N+]([O-])C1CCC(Cc2[c]cccc2)C1 + hydrogen atom ([H]), 112.4
C-C: [CH2]C1CCC([N+](=O)[O-])C1 + phenyl radical ([c]1ccccc1), 103.3
C-H: O=[N+]([O-])C1C[CH]C(Cc2ccccc2)C1 + hydrogen atom ([H]), 97.6
C-H: O=[N+]([O-])C1[CH]C(Cc2ccccc2)CC1 + hydrogen atom ([H]), 97.2
C-H: O=[N+]([O-])C1[CH]CC(Cc2ccccc2)C1 + hydrogen atom ([H]), 96.9
C-H: O=[N+]([O-])C1CC[C](Cc2ccccc2)C1 + hydrogen atom ([H]), 96.0
C-H: O=[N+]([O-])[C]1CCC(Cc2ccccc2)C1 + hydrogen atom ([H]), 91.8
C-H: O=[N+]([O-])C1CCC([CH]c2ccccc2)C1 + hydrogen atom ([H]), 88.1
C-C: O=[N+]([O-])C1C[CH]CC1 + benzyl radical ([CH2]c1ccccc1), 75.7
C-N: O=[N+][O-] + [CH]1CCC(Cc2ccccc2)C1, 60.8

### C1CC2CNCC2C1

C-H: [CH]1CC2CNCC2C1 + hydrogen atom ([H]), 99.3
C-H: C1C[C]2CNCC2C1 + hydrogen atom ([H]), 99.2
C-H: [CH]1CCC2CNCC12 + hydrogen atom ([H]), 98.6
N-H: C1CC2C[N]CC2C1 + hydrogen atom ([H]), 93.9
C-H: [CH]1NCC2CCCC12 + hydrogen atom ([H]), 91.4

### SN1CCOC(Cl)C1

C-H: SN1C[CH]OC(Cl)C1 + hydrogen atom ([H]), 99.0
C-H: SN1CCO[C](Cl)C1 + hydrogen atom ([H]), 96.7
C-H: SN1[CH]COC(Cl)C1 + hydrogen atom ([H]), 94.6
C-Cl: SN1C[CH]OCC1 + chlorine atom ([Cl]), 84.0
S-H: [S]N1CCOC(Cl)C1 + hydrogen atom ([H]), 71.2
N-S: sulfanyl radical ([SH]) + ClC1C[N]CCO1, 62.7

### CNc1ccc(Cl)cc1

C-H: CNc1c[c]c(Cl)cc1 + hydrogen atom ([H]), 114.0
C-H: CNc1[c]cc(Cl)cc1 + hydrogen atom ([H]), 112.9
C-N: C[NH] + Clc1cc[c]cc1, 100.9
C-Cl: CNc1cc[c]cc1 + chlorine atom ([Cl]), 97.8
C-H: [CH2]Nc1ccc(Cl)cc1 + hydrogen atom ([H]), 91.6
N-H: C[N]c1ccc(Cl)cc1 + hydrogen atom ([H]), 88.0
C-N: methyl radical ([CH3]) + [NH]c1ccc(Cl)cc1, 71.7

### O=CC(C=CCCl)Cc1ccccc1

C-H: O=CC(C=CCCl)Cc1cc[c]cc1 + hydrogen atom ([H]), 113.0
C-H: O=CC(C=CCCl)Cc1c[c]ccc1 + hydrogen atom ([H]), 112.6
C-H: O=CC(C=CCCl)Cc1[c]cccc1 + hydrogen atom ([H]), 112.5
C-H: O=CC(C=[C]CCl)Cc1ccccc1 + hydrogen atom ([H]), 108.7
C-H: O=CC([C]=CCCl)Cc1ccccc1 + hydrogen atom ([H]), 108.6
C-C: [CH2]C(C=O)C=CCCl + phenyl radical ([c]1ccccc1), 103.7
C-C: [CH]=CC(C=O)Cc1ccccc1 + [CH2]Cl, 99.9
C-C: O=C[CH]Cc1ccccc1 + [CH]=CCCl, 91.4
C-H: O=CC([CH]c1ccccc1)C=CCCl + hydrogen atom ([H]), 89.3
C-H: O=[C]C(C=CCCl)Cc1ccccc1 + hydrogen atom ([H]), 89.2
C-H: O=CC(C=C[CH]Cl)Cc1ccccc1 + hydrogen atom ([H]), 83.8
C-H: O=C[C](C=CCCl)Cc1ccccc1 + hydrogen atom ([H]), 78.7
C-Cl: [CH2]C=CC(C=O)Cc1ccccc1 + chlorine atom ([Cl]), 69.4
C-C: formyl radical ([CH]=O) + ClCC=C[CH]Cc1ccccc1, 68.3
C-C: O=C[CH]C=CCCl + benzyl radical ([CH2]c1ccccc1), 58.7

### C#Cc1nc2ccc(F)cc2[nH]1

C-C: [C]#C + Fc1ccc2n[c][nH]c2c1, 142.0
C-F: C#Cc1nc2cc[c]cc2[nH]1 + fluorine atom ([F]), 126.2
C-H: C#Cc1nc2ccc(F)[c]c2[nH]1 + hydrogen atom ([H]), 116.2
C-H: C#Cc1nc2c[c]c(F)cc2[nH]1 + hydrogen atom ([H]), 115.6
C-H: C#Cc1nc2[c]cc(F)cc2[nH]1 + hydrogen atom ([H]), 115.1
N-H: C#CC1=Nc2ccc(F)cc2[N]1 + hydrogen atom ([H]), 98.1

### COC(=O)c1cccc(N(C)C)n1

C-H: COC(=O)c1[c]ccc(N(C)C)n1 + hydrogen atom ([H]), 115.8
C-H: COC(=O)c1c[c]cc(N(C)C)n1 + hydrogen atom ([H]), 112.1
C-H: COC(=O)c1cc[c]c(N(C)C)n1 + hydrogen atom ([H]), 111.3
C-O: methoxy radical (C[O]) + CN(C)c1cccc([C]=O)n1, 100.1
C-C: CO[C]=O + CN(C)c1ccc[c]n1, 100.1
C-H: [CH2]OC(=O)c1cccc(N(C)C)n1 + hydrogen atom ([H]), 98.9
C-N: COC(=O)c1ccc[c]n1 + C[N]C, 96.7
C-H: [CH2]N(C)c1cccc(C(=O)OC)n1 + hydrogen atom ([H]), 90.9
C-O: methyl radical ([CH3]) + CN(C)c1cccc(C([O])=O)n1, 86.5
C-N: C[N]c1cccc(C(=O)OC)n1 + methyl radical ([CH3]), 74.7